Distorted molecules: computed forces (eV/Å, ±0.009) and positions (Å); atoms in the order of the SMILES, hydrogens last

OC[C@@H](S)CS

Energy above the relaxed shape: 7.109 eV

{"atoms": ["O", "C", "C", "S", "C", "S", "H", "H", "H", "H", "H", "H", "H", "H"],
 "forces": [[-0.603, 0.427, 2.144], [8.54, -4.022, -6.767], [1.42, -14.449, -6.334], [0.045, -0.644, -1.498], [11.858, -15.024, 16.06], [-0.031, 1.304, 0.461], [-2.861, -0.198, -1.266], [-1.305, 3.434, 0.725], [-3.917, 0.53, 4.596], [-0.787, 15.358, 5.69], [0.232, -0.2, 0.496], [-1.174, -1.756, 0.092], [-10.911, 15.597, -14.133], [-0.507, -0.358, -0.263]],
 "positions": [[-1.672, 0.279, -0.743], [-1.214, -0.096, 0.552], [0.152, 0.58, 0.622], [1.06, -0.126, 2.111], [0.931, 0.648, -0.805], [1.352, -0.976, -1.546], [-2.544, 0.049, -0.534], [-0.798, -1.443, 0.372], [-1.481, -0.138, 1.487], [0.168, 1.352, 0.985], [1.327, -1.218, 1.371], [1.924, 1.243, -0.6], [0.601, 1.22, -1.26], [0.081, -1.226, -1.789]]}

Bond to hydrogen, length, relaxed length, force on H away from its neighbour:
O1–H7 0.926 0.958 2.458
C2–H8 1.421 1.093 -3.728
C2–H9 0.973 1.092 5.467
C3–H10 0.853 1.092 16.302
S4–H11 1.346 1.340 -0.064
C5–H12 1.176 1.088 -1.864
C5–H13 0.802 1.086 23.633
S6–H14 1.318 1.337 0.605

CCc1ccc(Cc2ccccc2)cc1

Energy above the relaxed shape: 0.555 eV

{"atoms": ["C", "C", "C", "C", "C", "C", "C", "C", "C", "C", "C", "C", "C", "C", "C", "H", "H", "H", "H", "H", "H", "H", "H", "H", "H", "H", "H", "H", "H", "H", "H"],
 "forces": [[0.011, 0.537, 0.29], [-1.054, -0.732, 0.556], [-1.152, -1.029, -1.893], [-0.365, -0.454, -0.426], [1.612, -0.575, 0.533], [-0.917, 0.787, 0.032], [0.744, 3.522, -1.487], [-2.024, -2.154, 1.887], [-2.603, 0.973, -2.257], [2.638, 0.258, 0.566], [-1.278, -0.611, 0.865], [0.758, 0.902, -1.373], [0.709, -0.4, 0.73], [0.305, -0.59, 0.121], [-0.674, 1.475, 0.352], [0.237, -0.011, -0.09], [0.029, -0.187, -0.047], [-0.121, -0.179, -0.238], [0.04, 0.502, 0.017], [1.372, 0.322, 0.157], [0.22, 0.084, -0.009], [-0.495, 0.053, -0.118], [0.548, -1.085, -0.181], [0.002, -1.191, 1.421], [1.106, -0.39, 0.841], [-0.173, 0.127, -0.218], [0.083, 0.043, -0.169], [-0.276, -0.047, 0.132], [-0.08, 0.382, -0.512], [-0.247, 0.39, 0.176], [1.044, -0.721, 0.341]],
 "positions": [[-1.759, -1.408, -3.92], [-2.219, -2.119, -2.661], [-1.72, -1.425, -1.383], [-0.531, -1.807, -0.79], [-0.103, -1.157, 0.334], [-0.826, -0.135, 0.892], [-0.339, 0.537, 2.132], [1.111, 1.141, 1.945], [1.416, 2.046, 0.987], [2.672, 2.512, 0.805], [3.713, 2.068, 1.653], [3.388, 1.162, 2.707], [2.084, 0.698, 2.824], [-2.012, 0.269, 0.263], [-2.479, -0.401, -0.868], [-0.677, -1.362, -3.94], [-2.121, -0.373, -3.922], [-2.105, -1.895, -4.819], [-1.883, -3.174, -2.671], [-3.357, -2.202, -2.663], [-0.008, -2.66, -1.198], [0.862, -1.432, 0.783], [-1.006, 1.424, 2.37], [-0.324, -0.091, 2.96], [0.583, 2.385, 0.297], [2.927, 3.22, 0.037], [4.722, 2.435, 1.567], [4.201, 0.823, 3.339], [1.862, -0.023, 3.626], [-2.582, 1.066, 0.691], [-3.426, -0.024, -1.337]]}

Bond to hydrogen, length, relaxed length, force on H away from its neighbour:
C1–H16 1.083 1.089 0.238
C1–H17 1.096 1.089 -0.186
C1–H18 1.079 1.090 0.318
C2–H19 1.107 1.091 -0.466
C2–H20 1.141 1.091 -1.392
C4–H21 1.081 1.084 0.044
C5–H22 1.099 1.083 -0.496
C7–H23 1.135 1.092 -1.208
C7–H24 1.039 1.091 1.852
C9–H25 1.134 1.082 -1.441
C10–H26 1.075 1.082 0.198
C11–H27 1.077 1.080 0.106
C12–H28 1.084 1.080 -0.115
C13–H29 1.101 1.082 -0.607
C14–H30 1.069 1.082 0.493
C15–H31 1.122 1.083 -1.266